Calculated bond dissociation enthalpy by substituent (gas phase, 298.15 K, from a machine-learned potential, ±2 kJ/mol):

substituent: molecule | product | bond dissociation enthalpy (kJ/mol)
phenyl: CC(Cc1ccccc1)Cc1ccccc1 | C[CH]Cc1ccccc1 + [CH2]c1ccccc1 | 324
ethynyl: C#CCC(C)Cc1ccccc1 | C#C[CH2] + C[CH]Cc1ccccc1 | 331
dimethylamino: CC(Cc1ccccc1)CN(C)C | C[CH]Cc1ccccc1 + [CH2]N(C)C | 339
methylthio: CSCC(C)Cc1ccccc1 | [CH2]SC + C[CH]Cc1ccccc1 | 340
mercapto: CC(CS)Cc1ccccc1 | C[CH]Cc1ccccc1 + [CH2]S | 349
cyclopropyl: CC(Cc1ccccc1)CC1CC1 | C[CH]Cc1ccccc1 + [CH2]C1CC1 | 359
carboxy: CC(CC(=O)O)Cc1ccccc1 | C[CH]Cc1ccccc1 + [CH2]C(=O)O | 359
methoxycarbonyl: COC(=O)CC(C)Cc1ccccc1 | [CH2]C(=O)OC + C[CH]Cc1ccccc1 | 359
hydroxy: CC(CO)Cc1ccccc1 | C[CH]Cc1ccccc1 + [CH2]O | 361
methoxy: COCC(C)Cc1ccccc1 | [CH2]OC + C[CH]Cc1ccccc1 | 363
methyl: CCC(C)Cc1ccccc1 | [CH2]C + C[CH]Cc1ccccc1 | 366
ethyl: CCCC(C)Cc1ccccc1 | [CH2]CC + C[CH]Cc1ccccc1 | 368
isopropyl: CC(C)CC(C)Cc1ccccc1 | [CH2]C(C)C + C[CH]Cc1ccccc1 | 369
aminomethyl: CC(CCN)Cc1ccccc1 | C[CH]Cc1ccccc1 + [CH2]CN | 370
H: CC(C)Cc1ccccc1 | [CH3] + C[CH]Cc1ccccc1 | 373
acetoxy: CC(=O)OCC(C)Cc1ccccc1 | [CH2]OC(C)=O + C[CH]Cc1ccccc1 | 373
bromo: CC(CBr)Cc1ccccc1 | C[CH]Cc1ccccc1 + [CH2]Br | 378
nitro: CC(Cc1ccccc1)C[N+](=O)[O-] | C[CH]Cc1ccccc1 + [CH2][N+](=O)[O-] | 380
trifluoromethyl: CC(Cc1ccccc1)CC(F)(F)F | C[CH]Cc1ccccc1 + [CH2]C(F)(F)F | 383
methylsulfonyl: CC(Cc1ccccc1)CS(C)(=O)=O | C[CH]Cc1ccccc1 + [CH2]S(C)(=O)=O | 387